Electron affinities of radicals, computed (isolated molecules, 298.15 K, machine-learned potential, ±3 kJ/mol):

{"radical": "NC(=O)C=CCNc1c(OC(F)(F)F)cc([O])cc1B(O)O", "anion": "NC(=O)C=CCNc1c(OC(F)(F)F)cc([O-])cc1B(O)O", "electron_affinity_kj_per_mol": 280}
{"radical": "[NH]C(=O)C=CCNc1c(OC(F)(F)F)cc(O)cc1B(O)O", "anion": "[NH-]C(=O)C=CCNc1c(OC(F)(F)F)cc(O)cc1B(O)O", "electron_affinity_kj_per_mol": 338}
{"radical": "NC(=O)C=CCNc1c(OC(F)(F)F)cc(O)cc1B([O])O", "anion": "NC(=O)C=CCNc1c(OC(F)(F)F)cc(O)cc1B([O-])O", "electron_affinity_kj_per_mol": 354}